Calculated bond lengths and angles of CC(C)OB(O)[C@H]1CC[C@H]2[C@@H](CCCS[C@H]2O)C[C@H]1C=O (gas phase, atoms numbered as in the SMILES, hydrogens last):

| bond | length (Å) |
| --- | --- |
| C1-C2 | 1.515 |
| C2-C3 | 1.513 |
| C2-O4 | 1.433 |
| O4-B5 | 1.360 |
| B5-O6 | 1.367 |
| B5-C7 | 1.591 |
| C7-C8 | 1.533 |
| C8-C9 | 1.531 |
| C9-C10 | 1.533 |
| C10-C11 | 1.547 |
| C11-C12 | 1.534 |
| C12-C13 | 1.523 |
| C13-C14 | 1.525 |
| C14-S15 | 1.809 |
| S15-C16 | 1.839 |
| C16-O17 | 1.415 |
| C11-C18 | 1.536 |
| C18-C19 | 1.540 |
| C19-C20 | 1.505 |
| C20=O21 | 1.210 |
| C19-C7 | 1.535 |
| C16-C10 | 1.525 |
| C1-H22 | 1.090 |
| C1-H23 | 1.090 |
| C1-H24 | 1.088 |
| C2-H25 | 1.091 |
| C3-H26 | 1.090 |
| C3-H27 | 1.090 |
| C3-H28 | 1.088 |
| O6-H29 | 0.957 |
| C7-H30 | 1.097 |
| C8-H31 | 1.094 |
| C8-H32 | 1.094 |
| C9-H33 | 1.093 |
| C9-H34 | 1.093 |
| C10-H35 | 1.092 |
| C11-H36 | 1.093 |
| C12-H37 | 1.093 |
| C12-H38 | 1.088 |
| C13-H39 | 1.094 |
| C13-H40 | 1.091 |
| C14-H41 | 1.088 |
| C14-H42 | 1.090 |
| C16-H43 | 1.092 |
| O17-H44 | 0.959 |
| C18-H45 | 1.095 |
| C18-H46 | 1.093 |
| C19-H47 | 1.095 |
| C20-H48 | 1.106 |

| angle | value (degrees) |
| --- | --- |
| C1-C2-C3 | 112.4 |
| C1-C2-O4 | 109.5 |
| C3-C2-O4 | 106.9 |
| C2-O4-B5 | 121.1 |
| O4-B5-O6 | 118.8 |
| O4-B5-C7 | 115.5 |
| O6-B5-C7 | 125.4 |
| B5-C7-C8 | 115.9 |
| B5-C7-C19 | 109.1 |
| C8-C7-C19 | 113.6 |
| C7-C8-C9 | 114.4 |
| C8-C9-C10 | 116.6 |
| C9-C10-C11 | 112.5 |
| C9-C10-C16 | 108.1 |